# Calculated conformers of CC(=O)CC(=O)CCC(=O)c1ccco1 (isolated molecules, atoms numbered as in the SMILES, hydrogens last, from a machine-learned potential, ±0.4 kJ/mol)

conformer	shape	energy above the lowest (kJ/mol)
1	C1-C2-C4-C5 177°; C2-C4-C5-O6 -118°; C4-C5-C7-C8 137°; C5-C7-C8-C9 -65°; C7-C8-C9-O10 2°	0.00
2	C1-C2-C4-C5 84°; C2-C4-C5-O6 -109°; C4-C5-C7-C8 -152°; C5-C7-C8-C9 64°; C7-C8-C9-O10 -4°	0.03
3	C1-C2-C4-C5 -89°; C2-C4-C5-O6 99°; C4-C5-C7-C8 -153°; C5-C7-C8-C9 65°; C7-C8-C9-O10 1°	1.52
4	C1-C2-C4-C5 -67°; C2-C4-C5-O6 -3°; C4-C5-C7-C8 -140°; C5-C7-C8-C9 63°; C7-C8-C9-O10 -4°	4.21
5	C1-C2-C4-C5 -64°; C2-C4-C5-O6 -10°; C4-C5-C7-C8 151°; C5-C7-C8-C9 -67°; C7-C8-C9-O10 -1°	4.26